# Enthalpies of isomers (calculated, isolated molecules, 298.15 K)

## C15H14F3N3O2 (±4 kJ/mol)

{"isomer": "O=C(Oc1cccc2nnncc12)[C@H]1CCC[C@@H](C(F)(F)F)C1", "enthalpy_above_the_lowest_of_these_kj_per_mol": 183.1}
{"isomer": "C=Cc1ccc2[nH]c(C(=O)O[C@H]3CCCN3)nc2c1C(F)(F)F", "enthalpy_above_the_lowest_of_these_kj_per_mol": 81.2}
{"isomer": "CC(=O)[C@H]1CC[C@H](OC(F)(F)F)c2cc3cccnc3nc2N1", "enthalpy_above_the_lowest_of_these_kj_per_mol": 42.1}
{"isomer": "CNc1cc(NC(=O)Nc2ccccc2O)cc(C(F)(F)F)c1", "enthalpy_above_the_lowest_of_these_kj_per_mol": 0.0}

## C14H18N2O3S2 (±1.3 kJ/mol)

{"isomer": "CS(=O)(=O)[C@H]1C[C@H]2CC[C@]2(C(=O)Nc2cccnc2)CS1", "enthalpy_above_the_lowest_of_these_kj_per_mol": 46.1}
{"isomer": "CS(=O)(=O)[C@H]1C[C@@H]2CC[C@@]2(C(=O)Nc2cccnc2)CS1", "enthalpy_above_the_lowest_of_these_kj_per_mol": 37.3}
{"isomer": "CS(=O)(=O)[C@H]1C[C@H]2CC[C@@]2(C(=O)Nc2cccnc2)CS1", "enthalpy_above_the_lowest_of_these_kj_per_mol": 6.3}
{"isomer": "CS(=O)(=O)[C@H]1C[C@@H]2CC[C@]2(C(=O)Nc2cccnc2)CS1", "enthalpy_above_the_lowest_of_these_kj_per_mol": 0.0}

## C9H13NO2 (±2 kJ/mol)

{"isomer": "CC(=O)c1cc(C(C)(C)C)no1", "enthalpy_above_the_lowest_of_these_kj_per_mol": 143.2}
{"isomer": "CC(=O)c1nc(C(C)(C)C)co1", "enthalpy_above_the_lowest_of_these_kj_per_mol": 46.7}
{"isomer": "CC(=O)c1coc(C(C)(C)C)n1", "enthalpy_above_the_lowest_of_these_kj_per_mol": 32.4}
{"isomer": "CC(C)c1cc(O)nc(CO)c1", "enthalpy_above_the_lowest_of_these_kj_per_mol": 0.0}

## C13H11NO3 (±1.1 kJ/mol)

{"isomer": "CC(=O)O[C@H](C=O)/C=C\\c1ccc(C#N)cc1", "enthalpy_above_the_lowest_of_these_kj_per_mol": 9.7}
{"isomer": "CC(=O)O[C@H](C=O)/C=C/c1ccc(C#N)cc1", "enthalpy_above_the_lowest_of_these_kj_per_mol": 0.0}

## C10H16S (±0.9 kJ/mol)

{"isomer": "C1CC[C@]23CCS[C@@H]2C[C@H]3C1", "enthalpy_above_the_lowest_of_these_kj_per_mol": 241.9}
{"isomer": "C1CC[C@]23CCS[C@@H]2C[C@@H]3C1", "enthalpy_above_the_lowest_of_these_kj_per_mol": 84.3}
{"isomer": "C1CC[C@]23CCS[C@H]2C[C@H]3C1", "enthalpy_above_the_lowest_of_these_kj_per_mol": 35.7}
{"isomer": "C1CC[C@]23CCS[C@H]2C[C@@H]3C1", "enthalpy_above_the_lowest_of_these_kj_per_mol": 0.0}

## C15H16N2O3 (±1.3 kJ/mol)

{"isomer": "COC(=O)c1ccnc2c(O[C@H]3CC[C@@H]3N)cccc12", "enthalpy_above_the_lowest_of_these_kj_per_mol": 1.5}
{"isomer": "COC(=O)c1ccnc2c(O[C@H]3CC[C@H]3N)cccc12", "enthalpy_above_the_lowest_of_these_kj_per_mol": 0.0}